Geometry, computed (isolated molecules, Å, at the energy minimum)

C[C@H]1C[C@H](Oc2nc([P@@](C)COC(F)(F)F)n[nH]2)CC[C@@H]1Cl, C12H18ClF3N3O2P

Rotational constants (GHz): 0.355, 0.140, 0.112

40
C[C@H]1C[C@H](Oc2nc([P@@](C)COC(F)(F)F)n[nH]2)CC[C@@H]1Cl C12H18ClF3N3O2P
C -2.1290 -2.6640 1.1385
H -0.5715 -3.1106 -0.8257
C 1.7221 -4.4873 1.8444
C -0.8234 3.6561 -0.6771
H 0.5868 2.9090 -2.9575
F -2.3027 -1.7286 0.1923
H -1.2221 1.2993 -2.0440
H 0.8085 4.8415 -1.4121
N 2.5393 -0.2990 1.1821
P 1.4960 -3.8667 0.1392
C 0.6466 3.8421 -1.0105
C -0.3356 -3.7100 0.0533
H 2.7802 -4.4266 2.0908
H 2.1779 2.8959 -2.2082
C -2.5982 2.0557 0.1722
H -0.5497 2.1599 0.8057
C 1.8311 -2.1049 0.4145
H -2.9583 2.7489 0.9283
H -0.8017 0.2209 -0.7275
C -1.1208 2.2694 -0.1209
H 3.0016 0.3439 1.7974
O 1.6800 1.2075 -0.3421
C -0.6328 1.2209 -1.1245
H 1.1155 0.6326 -2.2386
H -2.7706 1.0388 0.5229
C 0.8269 1.3854 -1.5059
H 1.1551 -3.9063 2.5667
H -0.7822 -4.6992 -0.0482
H -3.1896 2.2027 -0.7340
Cl -1.3099 4.9306 0.4950
H -1.4401 3.8334 -1.5607
C 1.8272 -0.0409 0.0740
C 1.1126 2.7853 -2.0079
F -2.4921 -2.1435 2.2973
N 2.5476 -1.6433 1.4196
H 1.4182 -5.5327 1.8803
H 1.2245 3.7635 -0.0887
N 1.3640 -1.1491 -0.4565
O -0.8605 -3.0696 1.2347
F -2.9711 -3.6609 0.8411

C[C@H]1C[C@@H](Oc2nc([P@](C)COC(F)(F)F)n[nH]2)CC[C@H]1Cl, C12H18ClF3N3O2P

Rotational constants (GHz): 0.365, 0.142, 0.115

40
C[C@H]1C[C@@H](Oc2nc([P@](C)COC(F)(F)F)n[nH]2)CC[C@H]1Cl C12H18ClF3N3O2P
H 3.6669 -1.5762 2.5853
H -4.7235 0.4726 -1.8601
H -0.6169 0.0223 -3.5075
H 0.3659 -0.0598 -2.0446
C 1.4606 1.3165 1.8746
H -4.0332 1.1064 0.4710
C -3.6003 0.2406 -0.0291
H 5.0803 1.0890 2.8324
C -3.6835 0.3960 -1.5464
C -1.4814 -1.0830 -0.3135
C 2.8628 -0.9973 2.1304
N 1.5769 2.4798 1.2664
C -0.3352 1.4624 0.8125
H -3.1808 1.3094 -1.8640
F 1.8255 -2.4731 0.0035
H -0.9600 1.0942 -2.1514
P 2.7192 0.6266 2.9844
O 3.1354 -0.8210 0.7250
H 4.1103 2.5484 2.6045
C -1.5692 -0.9804 -1.8437
N 0.2857 0.6457 1.6319
H 4.2856 1.4023 1.2651
C 3.0527 -1.9323 -0.0110
C -0.6461 0.0886 -2.4226
C -2.1740 0.0418 0.4428
C -3.0400 -0.8043 -2.2178
H 1.9165 -1.5226 2.2573
H -1.2452 -1.9426 -2.2468
N 0.3991 2.5619 0.5813
H -1.9690 -2.0069 0.0116
H -3.5831 -1.7062 -1.9336
Cl -3.2515 -0.6957 -3.9987
O -1.5182 1.3227 0.2356
F 3.8922 -2.8900 0.4007
H -0.4412 -1.1534 -0.0010
H 0.1861 3.3506 -0.0004
H -2.1407 -0.1646 1.5124
C 4.1956 1.4955 2.3441
F 3.3496 -1.6280 -1.2623
H -4.1738 -0.6359 0.2816

NC(=O)[C@H]1CCCC[C@@H]1Br, C7H12BrNO

Rotational constants (GHz): 1.091, 0.832, 0.529

22
NC(=O)[C@H]1CCCC[C@@H]1Br C7H12BrNO
H 1.2675 0.9481 2.8080
H 2.1938 0.5919 0.5394
O -1.7532 -1.7485 -1.3033
Br 2.0251 -1.6618 -1.3884
H 0.2924 -1.7931 0.3635
C 1.6083 -0.1972 1.0180
H 2.3126 -0.8895 1.4775
H -1.0112 1.7598 2.1530
C 0.6771 0.4142 2.0630
H -1.4782 -1.0222 -3.6546
H -1.8326 1.2833 -0.1563
C -0.2138 -0.0170 -0.7217
C -0.3329 1.3463 1.4062
C 0.8027 -0.9215 -0.0420
C -1.0617 -0.8264 -1.6888
H -1.7179 -0.1909 0.7904
H 0.3226 0.7749 -1.2519
N -1.0400 -0.4130 -2.9856
H -0.2707 0.1453 -3.3058
H 0.1451 -0.3838 2.5879
H 0.1953 2.1907 0.9536
C -1.1304 0.6104 0.3380

N#C[C@](N)(CC1CCC1)C1CC1, C10H16N2

Rotational constants (GHz): 1.887, 0.518, 0.507

28
N#C[C@](N)(CC1CCC1)C1CC1 C10H16N2
H 3.7435 -1.3671 1.3211
C 2.5431 -0.3567 -0.2013
H 2.3032 1.2825 1.8665
N -0.1484 -0.1953 -1.8569
H 2.1843 -0.1723 2.8779
C -3.2202 0.7865 0.1286
C 3.4833 -0.3534 1.0219
H 2.6317 -1.1856 -0.9026
H -0.7896 -0.5399 -2.5607
N -1.6828 -2.4523 0.2479
C 0.1129 0.4895 0.4809
C -3.3289 0.3434 -1.3064
H -0.4592 0.6286 1.4017
C -1.3214 -1.4093 -0.1006
H 1.0542 -1.3694 1.0269
H 0.4156 1.4772 0.1256
H 0.6222 -0.8481 -1.7984
H 2.5976 0.5828 -0.7516
C 1.3418 -0.3444 0.7799
H -3.2525 0.0111 0.8805
C -2.0201 0.8426 -0.7654
H -3.6759 1.7218 0.4129
H 4.3890 0.2449 0.9654
H -3.4327 -0.7185 -1.4783
C 2.3077 0.1917 1.8605
H -1.7006 1.8198 -1.1003
C -0.8386 -0.0863 -0.5753
H -3.8592 0.9763 -2.0003

COc1ccc(CC(=O)N(C)C[Si](C)(C)C)cc1, C14H23NO2Si

Rotational constants (GHz): 0.508, 0.270, 0.214

41
COc1ccc(CC(=O)N(C)C[Si](C)(C)C)cc1 C14H23NO2Si
C 0.7606 0.5596 2.7076
H 1.2564 1.9411 -3.8526
H 2.7973 2.2556 -1.2637
H -2.2613 3.1422 2.8904
C -0.2789 -1.3089 1.5646
H 3.5511 0.6729 -1.4293
H 1.9984 0.3701 -4.1400
H 1.8113 -1.8303 -2.1781
H 0.8598 -2.9212 0.7235
C 1.1503 0.8704 -3.6691
H -2.4119 -1.2214 1.4362
N -0.1837 -2.0103 -1.5854
C -0.4907 1.1339 2.9305
C -0.8476 -1.9607 -2.8727
H -1.5413 3.8505 4.3524
O -0.4888 2.3217 3.5928
C -0.1817 -2.6162 0.8147
H -0.1043 -2.0966 -3.6577
H 1.6398 1.0731 3.0700
H -0.4575 2.3696 -1.3102
C 0.8574 -0.6482 2.0345
H -1.5897 -2.7503 -2.9175
C 2.6694 1.1933 -1.0509
H -2.6171 0.9062 2.6392
C 1.1075 -1.3401 -1.4936
H -0.3710 1.2214 0.0302
H 1.8359 -1.0849 1.8744
Si 1.1045 0.5339 -1.8301
O -2.0265 -2.9314 -0.6572
H -2.3795 2.2867 4.4482
H -1.3530 -1.0048 -3.0306
C -1.5203 -0.7264 1.7995
H 1.5124 -1.4753 -0.4939
H -0.7131 -3.3980 1.3538
C -0.4018 1.3093 -1.0566
C -1.7469 2.9237 3.8278
H 2.6420 1.0708 0.0330
C -0.8717 -2.5361 -0.5385
H 0.2428 0.5372 -4.1725
C -1.6372 0.4847 2.4779
H -1.3214 0.8333 -1.4009

NC(=O)CC(=O)/C=C/CCl, C6H8ClNO2

Rotational constants (GHz): 1.964, 0.514, 0.441

18
NC(=O)CC(=O)/C=C/CCl C6H8ClNO2
Cl -2.9435 1.1305 2.6756
H 2.2738 -0.8965 -1.9947
C -1.2721 -0.1938 -0.3826
H 0.6605 1.7621 -0.2126
N 2.6287 -0.7481 -1.0668
H -3.0567 -0.8522 1.4108
H -1.8283 -0.9260 2.6949
O -0.2203 -0.3634 -2.4678
H -2.1154 -0.7369 -0.7916
C -2.2429 -0.3208 1.8937
C -1.1936 0.0873 0.9229
C 2.0098 0.1225 -0.2316
H 3.2456 -1.4297 -0.6637
H -0.3349 0.6059 1.3325
O 2.2582 0.2102 0.9542
C 0.9587 0.9894 -0.9128
H 1.3765 1.4403 -1.8104
C -0.2042 0.1192 -1.3501